Calculated heats of reaction (gas phase, 298.15 K, ±3 kJ/mol)

reaction	heat of reaction (kJ/mol)
CCc1cncc(N(C)C)c1 + nitric acid, O[N+](=O)[O-] = CCc1cncc(N(C)C)c1[N+](=O)[O-] + water, O	-101
CCc1cncc(N(C)C)c1 + chlorine, ClCl = CCc1cnc(Cl)c(N(C)C)c1 + hydrogen chloride, Cl	-123
CCc1cncc(N(C)C)c1 + chlorine, ClCl = CCc1cc(N(C)C)cnc1Cl + hydrogen chloride, Cl	-132
CCc1cncc(N(C)C)c1 + chlorine, ClCl = CN(C)c1cncc(CCCl)c1 + hydrogen chloride, Cl	-121
COC(=O)CC#CCC(C)C + methane, C = CC#CCC(=O)OC + isobutane, CC(C)C	14
COC(=O)CC#CCC(C)C + methane, C = CC#CCC(C)C + methyl acetate, COC(C)=O	0
COC(=O)CC#CCC(C)C + chlorine, ClCl = COC(=O)C(Cl)C#CCC(C)C + hydrogen chloride, Cl	-96
COC(=O)CC#CCC(C)C + water, O = CC(C)CC#CCC(=O)O + methanol, CO	21
C#CC1CCCC(Br)C1 = C#CC1CC=CCC1 + hydrogen bromide, Br	75
C#CC1CCCC(Br)C1 + methane, C = acetylene, C#C + CC1CCCC(Br)C1	26
C#CC1CCCC(Br)C1 + chlorine, ClCl = C#CC1CCCC(Br)C1Cl + hydrogen chloride, Cl	-122
C#CC1CCCC(Br)C1 + hydrogen, [H][H] = C=CC1CCCC(Br)C1	-169